Computed isomers (isolated molecules, 298.15 K)

C13H12N2 (±1 kJ/mol)

isomer: enthalpy above the lowest of these (kJ/mol)
- C#CC/C(Cc1ccc(C#N)cc1)=N\C: 0
- C#CC/C(Cc1ccc(C#N)cc1)=N/C: 1

C5H9NOS (±1.5 kJ/mol)

- O=C(S)[C@@H]1CCCN1: 0
- C=CCC(=O)NCS: 9
- CS[C@@H]1N[C@H]1C(C)=O: 96
- O/N=C(\CS)C1CC1: 220
- C[S@@](=O)C=C=CCN: 240

C13H15FO2 (±3 kJ/mol)

- CC(C)(C)C(=O)CC(=O)c1ccc(F)cc1: 0
- C=CCC(=O)O[C@@H](C)Cc1ccc(F)cc1: 27
- CC(=O)O[C@@H](Cc1ccc(F)cc1)C1CC1: 47

C16H13N3 (±3 kJ/mol)

- Nc1cccc(/N=N/c2ccc3ccccc3c2)c1: 0
- Cc1nccc2cc(/N=N/c3ccccc3)ccc12: 20